Computed torsional energies (isolated molecules, the rest relaxed at each angle, atoms numbered as in the SMILES, hydrogens last, ±0.4 kJ/mol):

O=CCCl:

O1-C2-C3-Cl4 angle (degrees): relative energy (kJ/mol)
-120: 1
-60: 13
0: 4
60: 13
120: 1
180: 0

CC(=O)C[C@@H]1CC=CCC1:

C2-C4-C5-C6 angle (degrees): relative energy (kJ/mol)
-120: 11
-60: 1
0: 23
60: 7
120: 23
180: 2

CC(C)CN=C=S:

C1-C2-C4-N5 angle (degrees): relative energy (kJ/mol)
-120: 17
-60: 0
0: 21
60: 0
120: 17
180: 0

O=c1ccoc(-c2ccncc2)c1:

O5-C6-C7-C8 angle (degrees): relative energy (kJ/mol)
-120: 8
-60: 8
0: 0
60: 8
120: 8
180: 0

N[C@@H]1CC(=O)N1:

H7-N1-C2-C3 angle (degrees): relative energy (kJ/mol)
-120: 8
-60: 6
0: 17
60: 0
120: 15
180: 11